Heats of reaction, computed (gas phase, 298.15 K, ±0.6 kcal/mol)

reaction	ΔH (kcal/mol)	ΔG (kcal/mol)	log10 K
CC(=O)C1NC(=O)NC1=O + hydrogen, [H][H] = CC(O)C1NC(=O)NC1=O	-17.0	-7.5	5.5